**Reaction thermochemistry (calculated, gas phase, 298.15 K, machine-learned potential, ±0.03 eV)**

reaction,type,ΔH (eV)
O=C(O)CCC(CC1CC1)[N+](=O)[O-] + CO (methanol) = COC(=O)CCC(CC1CC1)[N+](=O)[O-] + O (water),esterification with methanol,-0.210
O=C(O)CCC(CC1CC1)[N+](=O)[O-] + [H][H] (hydrogen) = CC(C)CC(CCC(=O)O)[N+](=O)[O-],opening of the three-membered ring with hydrogen,-1.536
O=CC(CBr)CC[N+](=O)[O-] + NO (hydroxylamine) = O=[N+]([O-])CCC(C=NO)CBr + O (water),oxime formation,-0.566
O=CC(CBr)CC[N+](=O)[O-] + ClCl (chlorine) = O=CC(CBr)CC(Cl)[N+](=O)[O-] + Cl (hydrogen chloride),chlorination of a saturated carbon,-1.081
O=CCCC(C=O)CCO + C (methane) = CC(C=O)CCO + CCC=O (propanal),exchange of groups with methane,0.219
O=CCCC(C=O)CCO + ClCl (chlorine) = O=CCC(Cl)C(C=O)CCO + Cl (hydrogen chloride),chlorination of a saturated carbon,-1.118
O=CCCC(CC(=O)O)c1ccccc1 + CN (methylamine) = CNC(=O)CC(CCC=O)c1ccccc1 + O (water),condensation of the acid with methylamine,-0.292
O=CCCC(CC(=O)O)c1ccccc1 + ClCl (chlorine) = O=CC(Cl)CC(CC(=O)O)c1ccccc1 + Cl (hydrogen chloride),chlorination of a saturated carbon,-1.171
O=[N+]([O-])C(CCC(F)(F)F)Cc1ccccc1 + C (methane) = CC(CCC(F)(F)F)[N+](=O)[O-] + Cc1ccccc1 (toluene),exchange of groups with methane,0.135
O=[N+]([O-])C(CCC(F)(F)F)Cc1ccccc1 + O[N+](=O)[O-] (nitric acid) = O=[N+]([O-])c1ccc(CC(CCC(F)(F)F)[N+](=O)[O-])cc1 + O (water),nitration of the aromatic ring with nitric acid,-1.292
O=[N+]([O-])CCC(CCl)C1CC1 + 3 [H][H] (hydrogen) = NCCC(CCl)C1CC1 + 2 O (water),reduction of the nitro group with hydrogen,-4.407
O=[N+]([O-])CCC(CCl)C1CC1 + [H][H] (hydrogen) = CCCC(CCl)CC[N+](=O)[O-],opening of the three-membered ring with hydrogen,-1.443